Bonds broken and formed, computed (gas phase, 298.15 K, bond dissociation enthalpies in kJ/mol, ±2 kJ/mol)

COCC(N)CC(C)=O + bromine, BrBr → COCBr + CC(=O)CC(N)Br: ΔH -47.8 kJ/mol
  broken: C-C in COCC(N)CC(C)=O 335.1, Br-Br in bromine, BrBr 192.5
  formed: C-Br in COCBr 290.0, C-Br in CC(=O)CC(N)Br 285.4

COCC(N)CCCl + chlorine, ClCl → NC(Cl)CCCl + COCCl: ΔH -115.6 kJ/mol
  broken: C-C in COCC(N)CCCl 337.5, Cl-Cl in chlorine, ClCl 242.0
  formed: C-Cl in NC(Cl)CCCl 346.1, C-Cl in COCCl 349.0